Electron affinities of radicals (computed, gas phase, 298.15 K, machine-learned potential, ±0.02 eV)

radical: anion, electron affinity (eV)
CSCC[C](C)C(C)=O: CSCC[C-](C)C(C)=O, 1.707
[CH2]C(=O)C(C)CCSC: [CH2-]C(=O)C(C)CCSC, 2.022
N=CC=C[O]: N=CC=C[O-], 2.557
[NH]S(=O)(=O)C1CCC1: [NH-]S(=O)(=O)C1CCC1, 3.202
C=C[CH]C(=O)CN: C=C[CH-]C(=O)CN, 1.966
C=CCC(=O)[CH]N: C=CCC(=O)[CH-]N, 1.226
C=CCC(=O)C[NH]: C=CCC(=O)C[NH-], 1.373
C=CC[C]1CCOC1=O: C=CC[C-]1CCOC1=O, 1.743
C[C](CCS)C(=O)O: C[C-](CCS)C(=O)O, 1.803
CC(CC[S])C(=O)O: CC(CC[S-])C(=O)O, 2.276
CC(CCS)C([O])=O: CC(CCS)C(=O)[O-], 3.729